# Calculated reaction thermochemistry (isolated molecules, 298.15 K, ±3 kJ/mol)

reaction	heat of reaction (kJ/mol)	Gibbs energy of reaction (kJ/mol)	log10 K
COOC(C)CCN + chlorine, ClCl → CC(CCN)OOCCl + hydrogen chloride, Cl	-130	-127	22.2
COOC(C)CCN + hydrogen, [H][H] → CC(O)CCN + methanol, CO	-295	-307	53.8
COOC(C)CCN + methane, C → ethylamine, CCN + COOC(C)C	10	1	-0.1
COOC(C)CCN + chlorine, ClCl → COOC(CCl)CCN + hydrogen chloride, Cl	-118	-116	20.2
COOC(C)CCN + methane, C → CCCN + CCOOC	28	16	-2.8
CS(=O)(=O)CCF + chlorine, ClCl → CS(=O)(=O)CC(F)Cl + hydrogen chloride, Cl	-122	-120	21.0
CS(=O)(=O)CCF + chlorine, ClCl → O=S(=O)(CCl)CCF + hydrogen chloride, Cl	-86	-87	15.2
CS(=O)(=O)CCF + methane, C → CCS(C)(=O)=O + fluoromethane, CF	20	14	-2.4
CS(=O)(=O)CCF + methane, C → CCF + dimethyl sulfone, CS(C)(=O)=O	7	0	0.0
COC=NOC(=O)CCCO + chlorine, ClCl → COC=NOC(=O)C(Cl)CCO + hydrogen chloride, Cl	-106	-103	18.1
COC=NOC(=O)CCCO + methane, C → 1-propanol, CCCO + COC=NOC(C)=O	17	2	-0.3
COC=NOC(=O)CCCO + chlorine, ClCl → COC=NOC(=O)CCC(O)Cl + hydrogen chloride, Cl	-143	-141	24.8
COC=NOC(=O)CCCO → C=CCC(=O)ON=COC + water, O	45	-6	1.0
COC=NOC(=O)CCCO → COC=NOC(=O)CCC=O + hydrogen, [H][H]	71	33	-5.7
COC=NOC(=O)CCCO + methane, C → CCC(=O)ON=COC + ethanol, CCO	16	2	-0.4
COC=NOC(=O)CCCO + hydrogen, [H][H] → COCNOC(=O)CCCO	-63	-26	4.6
CC(C)(C)CC(N=O)c1ccc(F)cc1 + nitric acid, O[N+](=O)[O-] → CC(C)(C)CC(N=O)c1ccc(F)c([N+](=O)[O-])c1 + water, O	-96	-89	15.5
CC(C)(C)CC(N=O)c1ccc(F)cc1 + chlorine, ClCl → CC(C)(C)CC(N=O)c1ccc(F)c(Cl)c1 + hydrogen chloride, Cl	-111	-108	18.9
CC(C)(C)CC(N=O)c1ccc(F)cc1 + nitric acid, O[N+](=O)[O-] → CC(C)(C)CC(N=O)c1ccc(F)cc1[N+](=O)[O-] + water, O	-107	-99	17.3
CC(C)(C)CC(N=O)c1ccc(F)cc1 + methane, C → ethane, CC + CC(C)CC(N=O)c1ccc(F)cc1	17	9	-1.7
CC(C)(C)CC(N=O)c1ccc(F)cc1 + chlorine, ClCl → CC(C)(C)CC(N=O)c1ccc(F)cc1Cl + hydrogen chloride, Cl	-116	-113	19.7
CC(C)(C)CC(N=O)c1ccc(F)cc1 + chlorine, ClCl → CC(C)(C)C(Cl)C(N=O)c1ccc(F)cc1 + hydrogen chloride, Cl	-117	-112	19.7
CC(C)(C)CC(N=O)c1ccc(F)cc1 + methane, C → isobutane, CC(C)C + CCC(N=O)c1ccc(F)cc1	15	4	-0.7
CC(C)(C)CC(N=O)c1ccc(F)cc1 + chlorine, ClCl → CC(C)(CCl)CC(N=O)c1ccc(F)cc1 + hydrogen chloride, Cl	-121	-117	20.5